Conformers, computed (gas phase, atoms numbered as in the SMILES, hydrogens last, ±0.4 kJ/mol)

CSCCCNC(C)=O

conformer,shape,relative energy (kJ/mol)
1,C1-S2-C3-C4 -59°; S2-C3-C4-C5 -49°; C3-C4-C5-N6 -52°; C4-C5-N6-C7 -79°; C5-N6-C7-C8 -180°,0.0
2,C1-S2-C3-C4 63°; S2-C3-C4-C5 58°; C3-C4-C5-N6 -80°; C4-C5-N6-C7 -82°; C5-N6-C7-C8 173°,0.6
3,C1-S2-C3-C4 -178°; S2-C3-C4-C5 -54°; C3-C4-C5-N6 -49°; C4-C5-N6-C7 -77°; C5-N6-C7-C8 176°,1.0
4,C1-S2-C3-C4 54°; S2-C3-C4-C5 56°; C3-C4-C5-N6 -175°; C4-C5-N6-C7 77°; C5-N6-C7-C8 -178°,1.2
5,C1-S2-C3-C4 72°; S2-C3-C4-C5 66°; C3-C4-C5-N6 178°; C4-C5-N6-C7 -77°; C5-N6-C7-C8 178°,4.3

Cc1ccc([C@H]2CC[C@H](C(N)=O)C2=O)cc1

conformer,shape,relative energy (kJ/mol)
1,C4-C5-C6-C7 112°; C8-C9-C10-N11 -171°; C9-C10-N11-H28 173°; hydrogen bond N11-H···O14 2.09 Å,0.0
2,C4-C5-C6-C7 -65°; C8-C9-C10-N11 -172°; C9-C10-N11-H28 21°; hydrogen bond N11-H···O14 2.09 Å,0.1
3,C4-C5-C6-C7 -1°; C8-C9-C10-N11 -175°; C9-C10-N11-H28 172°; hydrogen bond N11-H···O14 2.16 Å,2.0
4,C4-C5-C6-C7 -110°; C8-C9-C10-N11 -173°; C9-C10-N11-H28 172°; hydrogen bond N11-H···O14 2.15 Å,4.7

Cc1ccc([C@H]2CC[C@@H](C(N)=O)C2=O)cc1

conformer,shape,relative energy (kJ/mol)
1,C4-C5-C6-C7 -62°; C8-C9-C10-N11 176°; C9-C10-N11-H28 -19°; hydrogen bond N11-H···O14 2.22 Å,0.0
2,C4-C5-C6-C7 -3°; C8-C9-C10-N11 173°; C9-C10-N11-H28 -19°; hydrogen bond N11-H···O14 2.15 Å,1.6
3,C4-C5-C6-C7 -6°; C8-C9-C10-N11 174°; C9-C10-N11-H28 -19°; hydrogen bond N11-H···O14 2.17 Å,1.7
4,C4-C5-C6-C7 -6°; C8-C9-C10-N11 169°; C9-C10-N11-H28 -172°; hydrogen bond N11-H···O14 2.07 Å,2.7
5,C4-C5-C6-C7 -83°; C8-C9-C10-N11 174°; C9-C10-N11-H28 -172°; hydrogen bond N11-H···O14 2.11 Å,3.9